Calculated positions (Å), relaxed molecules. Atoms in the order of the SMILES, hydrogens last

CC(=O)Nc1ccc(C#N)s1

Angles: C1–C2–O3 124°, C1–C2–N4 115°, O3–C2–N4 121°, C2–N4–C5 124°, N4–C5–C6 125°, N4–C5–S11 122°, C6–C5–S11 113°, C5–C6–C7 112°, C6–C7–C8 112°, C7–C8–C9 127°, C7–C8–S11 113°, C9–C8–S11 120°, C8–C9–N10 180°, C5–S11–C8 90°

17
CC(=O)Nc1ccc(C#N)s1
C -1.270 -2.971 -1.097
C -1.171 -1.629 -0.427
O -2.044 -1.161 0.276
N 0.006 -0.957 -0.633
C 0.323 0.261 -0.048
C 1.510 0.929 -0.221
C 1.550 2.139 0.501
C 0.392 2.362 1.202
C 0.099 3.473 2.031
N -0.144 4.381 2.710
S -0.765 1.095 0.992
H -2.317 -3.208 -1.247
H -0.833 -3.725 -0.442
H -0.744 -2.995 -2.050
H 0.707 -1.374 -1.219
H 2.315 0.560 -0.840
H 2.386 2.821 0.512

O=C(O)[C@H](CC(F)(F)F)c1ccccc1

Angles: O1–C2–O3 123°, O1–C2–C4 125°, O3–C2–C4 112°, C2–C4–C5 109°, C2–C4–C10 108°, C5–C4–C10 114°, C4–C5–C6 113°, C5–C6–F7 111°, C5–C6–F8 113°, C5–C6–F9 112°, F7–C6–F8 107°, F7–C6–F9 107°, F8–C6–F9 107°, C4–C10–C11 120°, C4–C10–C15 120°, C11–C10–C15 119°, C10–C11–C12 120°, C11–C12–C13 120°, C12–C13–C14 120°, C13–C14–C15 120°, C10–C15–C14 120°

24
O=C(O)[C@H](CC(F)(F)F)c1ccccc1
O 2.715 -0.009 -1.456
C 1.694 0.629 -1.449
O 1.178 1.201 -2.551
C 0.818 0.862 -0.238
C 1.665 0.689 1.021
C 0.952 1.104 2.280
F 1.794 1.097 3.322
F -0.066 0.299 2.593
F 0.456 2.348 2.184
C -0.367 -0.081 -0.315
C -0.165 -1.458 -0.403
C -1.248 -2.324 -0.460
C -2.546 -1.821 -0.428
C -2.752 -0.449 -0.347
C -1.665 0.417 -0.293
H 1.759 0.961 -3.283
H 0.447 1.886 -0.297
H 1.979 -0.345 1.138
H 2.564 1.299 0.953
H 0.843 -1.854 -0.434
H -1.082 -3.390 -0.528
H -3.389 -2.494 -0.469
H -3.756 -0.053 -0.321
H -1.828 1.484 -0.222

C#C[C@H](/C=C\COC)OC=C

Angles: C1–C2–C3 178°, C2–C3–C4 111°, C2–C3–O9 111°, C4–C3–O9 106°, C3–C4–C5 125°, C4–C5–C6 125°, C5–C6–O7 114°, C6–O7–C8 112°, C3–O9–C10 116°, O9–C10–C11 128°

23
C#C[C@H](/C=C\COC)OC=C
C 0.827 -2.236 1.143
C 0.474 -1.476 0.277
C 0.003 -0.552 -0.765
C -1.468 -0.282 -0.612
C -1.995 0.816 -0.073
C -1.207 1.977 0.482
O -0.080 1.599 1.246
C -0.444 1.029 2.486
O 0.156 -1.120 -2.063
C 1.422 -1.175 -2.553
C 2.552 -0.801 -1.953
H 1.150 -2.910 1.897
H 0.572 0.375 -0.700
H -2.109 -1.074 -0.978
H -3.074 0.895 -0.030
H -1.869 2.610 1.085
H -0.820 2.591 -0.333
H 0.477 0.784 3.006
H -1.030 0.117 2.351
H -1.022 1.742 3.084
H 1.412 -1.582 -3.554
H 3.475 -0.903 -2.502
H 2.598 -0.420 -0.946

C[S@](=O)[C@H]1COO1

Angles: C1–S2–O3 108°, C1–S2–C4 94°, O3–S2–C4 104°, S2–C4–C5 113°, S2–C4–O7 112°, C5–C4–O7 90°, C4–C5–O6 88°, C5–O6–O7 89°, C4–O7–O6 90°

13
C[S@](=O)[C@H]1COO1
C 0.194 1.116 -1.723
S 0.116 -0.553 -1.071
O -1.168 -1.151 -1.510
C -0.206 -0.020 0.643
C -0.014 -1.128 1.645
O 1.282 -0.558 1.968
O 0.911 0.676 1.206
H 0.392 1.037 -2.788
H -0.766 1.599 -1.553
H 1.005 1.646 -1.227
H -1.131 0.555 0.646
H -0.686 -1.078 2.501
H 0.070 -2.141 1.263